Computed enthalpies of homolysis (gas phase, 298.15 K, ±0.5 kcal/mol)

CN(C)CSCC#N

bond: radicals formed; enthalpy of homolysis (kcal/mol)
C-N: [CH3] (methyl radical) + C[N]CSCC#N; 80.2
C-N: C[N]C + [CH2]SCC#N; 75.9
C-S: [CH2]N(C)C + N#CC[S]; 70.3
C-S: CN(C)C[S] + [CH2]C#N; 65.1
C-C: [CH2]SCN(C)C + [C]#N; 111.8
C-H: [CH2]N(C)CSCC#N + [H] (hydrogen atom); 94.2
C-H: CN(C)[CH]SCC#N + [H] (hydrogen atom); 89.8
C-H: CN(C)CS[CH]C#N + [H] (hydrogen atom); 86.2

CN(C)CSCC(F)(F)F

C-N: [CH3] (methyl radical) + C[N]CSCC(F)(F)F; 79.9
C-N: C[N]C + [CH2]SCC(F)(F)F; 75.4
C-S: [CH2]N(C)C + FC(F)(F)C[S]; 68.5
C-S: CN(C)C[S] + [CH2]C(F)(F)F; 74.6
C-C: [CH2]SCN(C)C + F[C](F)F; 92.1
C-F: CN(C)CSC[C](F)F + [F] (fluorine atom); 126.1
C-H: [CH2]N(C)CSCC(F)(F)F + [H] (hydrogen atom); 93.4
C-H: CN(C)[CH]SCC(F)(F)F + [H] (hydrogen atom); 89.5
C-H: CN(C)CS[CH]C(F)(F)F + [H] (hydrogen atom); 94.8

CN(C)CSCC1CC1

C-N: [CH3] (methyl radical) + C[N]CSCC1CC1; 78.9
C-N: C[N]C + [CH2]SCC1CC1; 74.0
C-S: [CH2]N(C)C + [S]CC1CC1; 67.4
C-S: CN(C)C[S] + [CH2]C1CC1; 70.8
C-C: [CH2]SCN(C)C + [CH]1CC1; 91.6
C-H: [CH2]N(C)CSCC1CC1 + [H] (hydrogen atom); 92.6
C-H: CN(C)[CH]SCC1CC1 + [H] (hydrogen atom); 89.4
C-H: CN(C)CS[CH]C1CC1 + [H] (hydrogen atom); 92.4
C-H: CN(C)CSC[C]1CC1 + [H] (hydrogen atom); 107.4
C-H: CN(C)CSCC1[CH]C1 + [H] (hydrogen atom); 108.7

CN(C)CSCC=O

C-N: [CH3] (methyl radical) + C[N]CSCC=O; 80.2
C-N: C[N]C + [CH2]SCC=O; 74.5
C-S: [CH2]N(C)C + O=CC[S]; 68.4
C-S: CN(C)C[S] + [CH2]C=O; 66.4
C-C: [CH2]SCN(C)C + [CH]=O (formyl radical); 76.3
C-H: [CH2]N(C)CSCC=O + [H] (hydrogen atom); 92.8
C-H: CN(C)[CH]SCC=O + [H] (hydrogen atom); 89.1
C-H: CN(C)CS[CH]C=O + [H] (hydrogen atom); 83.7
C-H: CN(C)CSC[C]=O + [H] (hydrogen atom); 90.1

CN(C)CSCCF

C-N: [CH3] (methyl radical) + C[N]CSCCF; 79.4
C-N: C[N]C + [CH2]SCCF; 73.4
C-S: [CH2]N(C)C + FCC[S]; 66.8
C-S: CN(C)C[S] + [CH2]CF; 73.3
C-C: [CH2]SCN(C)C + [CH2]F; 83.9
C-F: [CH2]CSCN(C)C + [F] (fluorine atom); 111.7
C-H: [CH2]N(C)CSCCF + [H] (hydrogen atom); 93.6
C-H: CN(C)[CH]SCCF + [H] (hydrogen atom); 88.9
C-H: CN(C)CS[CH]CF + [H] (hydrogen atom); 93.1
C-H: CN(C)CSC[CH]F + [H] (hydrogen atom); 98.1

CN(C)CSCCN

C-N: [CH3] (methyl radical) + C[N]CSCCN; 78.9
C-N: C[N]C + [CH2]SCCN; 73.8
C-S: [CH2]N(C)C + NCC[S]; 66.9
C-S: CN(C)C[S] + [CH2]CN; 74.3
C-C: [CH2]SCN(C)C + [CH2]N; 75.8
C-N: [CH2]CSCN(C)C + [NH2] (amino radical); 85.8
C-H: [CH2]N(C)CSCCN + [H] (hydrogen atom); 93.6
C-H: CN(C)[CH]SCCN + [H] (hydrogen atom); 89.3
C-H: CN(C)CS[CH]CN + [H] (hydrogen atom); 94.1
C-H: CN(C)CSC[CH]N + [H] (hydrogen atom); 89.4
N-H: CN(C)CSCC[NH] + [H] (hydrogen atom); 101.0